Computed geometry (isolated molecules, Å, at the energy minimum)

NS(=O)(=O)[C@@]1(/C=C/c2cccs2)SCC[C@]2(Br)NCC[C@@H]12, C13H17BrN2O2S3:

Rotational constants (GHz): 0.403, 0.119, 0.114

38
NS(=O)(=O)[C@@]1(/C=C/c2cccs2)SCC[C@]2(Br)NCC[C@@H]12 C13H17BrN2O2S3
N -2.929 -1.408 -0.020
S -1.549 -1.762 -0.824
O -1.319 -3.158 -0.655
O -1.635 -1.159 -2.120
C -0.322 -0.789 0.132
C -0.926 0.592 0.232
C -0.999 1.338 1.339
C -1.547 2.687 1.369
C -1.952 3.504 0.340
C -2.450 4.752 0.788
C -2.417 4.872 2.151
S -1.780 3.469 2.886
S -0.160 -1.541 1.775
C 1.020 -2.875 1.436
C 2.328 -2.386 0.833
C 2.110 -1.730 -0.511
Br 1.584 -3.206 -1.817
N 3.224 -1.041 -1.041
C 2.752 -0.204 -2.162
C 1.255 0.041 -1.869
C 1.080 -0.600 -0.489
H -3.332 -2.218 0.423
H -3.573 -0.861 -0.568
H -1.287 0.981 -0.714
H -0.641 0.939 2.280
H -1.886 3.224 -0.701
H -2.814 5.529 0.134
H -2.730 5.707 2.753
H 1.197 -3.313 2.418
H 0.542 -3.618 0.802
H 3.024 -3.220 0.734
H 2.781 -1.633 1.482
H 3.985 -1.655 -1.293
H 3.325 0.720 -2.186
H 2.872 -0.717 -3.117
H 1.010 1.100 -1.849
H 0.625 -0.448 -2.606
H 1.532 0.087 0.234

NS(=O)(=O)[C@@]1(/C=C/c2ccn[nH]2)CC[C@@]1(/C=N\O)C(F)(F)F, C11H13F3N4O3S:

Rotational constants (GHz): 0.408, 0.191, 0.153

35
NS(=O)(=O)[C@@]1(/C=C/c2ccn[nH]2)CC[C@@]1(/C=N\O)C(F)(F)F C11H13F3N4O3S
N -2.178 -2.373 -0.558
S -0.552 -2.547 -0.689
O -0.222 -3.737 0.023
O -0.157 -2.347 -2.049
C 0.013 -1.105 0.224
C -0.497 0.098 -0.521
C -1.236 1.081 0.005
C -1.711 2.245 -0.716
C -2.500 3.291 -0.273
C -2.651 4.132 -1.389
N -2.009 3.657 -2.451
N -1.450 2.514 -2.020
C -0.237 -1.100 1.740
C 1.120 -0.391 1.919
C 1.565 -0.919 0.527
C 2.271 -0.032 -0.460
N 3.076 0.932 -0.241
O 3.306 1.149 1.117
C 2.412 -2.181 0.686
F 1.943 -3.023 1.605
F 2.534 -2.845 -0.464
F 3.644 -1.833 1.077
H -2.607 -2.016 -1.399
H -2.603 -3.224 -0.220
H -0.217 0.128 -1.567
H -1.526 1.053 1.046
H -2.903 3.416 0.717
H -3.195 5.057 -1.469
H -0.890 1.982 -2.659
H -1.135 -0.598 2.085
H -0.216 -2.115 2.127
H 1.027 0.689 1.901
H 1.744 -0.689 2.755
H 2.114 -0.237 -1.512
H 3.923 1.884 1.102